Computed isomers (isolated molecules, 298.15 K):

C6H7F (±0.007 eV):

isomer,ΔH relative to the lowest isomer listed (eV)
C=CC(=C)/C=C/F,0.000
C=CC(=C)/C=C\F,0.021

C13H21N5O (±0.013 eV):

isomer,ΔH relative to the lowest isomer listed (eV)
CN[C@@H]1CC[C@H](/N=C/n2ccnc2)[C@H](NC(C)=O)C1,0.000
CN[C@@H]1CC[C@@H](/N=C/n2ccnc2)[C@@H](NC(C)=O)C1,0.002
CN[C@@H]1CC[C@H](/N=C/n2ccnc2)[C@@H](NC(C)=O)C1,0.079
CN[C@@H]1CC[C@H](/N=C\n2ccnc2)[C@@H](NC(C)=O)C1,0.307

C11H12BFO3 (±0.011 eV):

isomer,ΔH relative to the lowest isomer listed (eV)
C=CO[C@@H](/C=C/B(O)O)c1ccc(F)cc1,0.000
C=CO[C@@H](/C=C\B(O)O)c1ccc(F)cc1,0.022

C5H6N2O2 (±0.008 eV):

isomer,ΔH relative to the lowest isomer listed (eV)
N#CC/C=C/C[N+](=O)[O-],0.000
N#CC/C=C\C[N+](=O)[O-],0.069

C16H29ClN2O2 (±0.013 eV):

isomer,ΔH relative to the lowest isomer listed (eV)
C[C@@H]1O[C@@H]2[C@H](CC[C@@H]1Cl)[C@H]1CCC[C@@H](CN)[C@@H]1N2CCO,0.000
C[C@@H]1O[C@@H]2[C@H](CC[C@H]1Cl)[C@H]1CCC[C@@H](CN)[C@H]1N2CCO,0.265
C[C@@H]1O[C@@H]2[C@@H](CC[C@H]1Cl)[C@H]1CCC[C@@H](CN)[C@@H]1N2CCO,0.372
C[C@@H]1O[C@@H]2[C@@H](CC[C@H]1Cl)[C@H]1CCC[C@H](CN)[C@@H]1N2CCO,0.517

C20H20ClN3 (±0.04 eV):

isomer,ΔH relative to the lowest isomer listed (eV)
Clc1ccc([C@@H](CCCc2ccccc2)Nc2ccncn2)cc1,0.000
C#C[C@@H]1CCC[C@H](N(C)c2nccc3cc(Cl)ccc23)[C@@H](C#N)C1,2.241

C4H9NO3S (±0.018 eV):

isomer,ΔH relative to the lowest isomer listed (eV)
O=C(NCS)OCCO,0.000
CC(=O)CCS(N)(=O)=O,0.245
C/C(CS(C)(=O)=O)=N/O,1.966
O=[N+]([O-])CSCCCO,3.299
COC[C@@H](N=O)[S@](C)=O,4.166

C12H17N4O3P (±0.013 eV):

isomer,ΔH relative to the lowest isomer listed (eV)
CP(C)[C@@H]1C[C@@H]2CC[C@H](Oc3nccnn3)[C@@]21[N+](=O)[O-],0.000
CP(C)[C@@H]1C[C@@H]2CC[C@@H](Oc3nccnn3)[C@@]21[N+](=O)[O-],0.008
CP(C)[C@@H]1C[C@H]2CC[C@@H](Oc3nccnn3)[C@@]21[N+](=O)[O-],1.044
CP(C)[C@@H]1C[C@@H]2CC[C@H](Oc3nccnn3)[C@]21[N+](=O)[O-],1.065